Computed geometry (isolated molecules, Å, at the energy minimum)

CC(C)c1nc(CN)c[nH]1, C7H13N3:

Rotational constants (GHz): 2.384, 0.795, 0.706

23
CC(C)c1nc(CN)c[nH]1 C7H13N3
C -1.974 1.000 1.623
C -1.500 1.226 0.190
C -2.441 0.551 -0.806
C -0.106 0.714 0.014
N 0.310 -0.496 0.312
C 1.644 -0.540 -0.040
C 2.439 -1.791 0.146
N 1.915 -2.957 -0.567
C 2.029 0.664 -0.559
N 0.902 1.458 -0.517
H -1.951 -0.064 1.852
H -2.993 1.364 1.748
H -1.331 1.512 2.337
H -1.486 2.301 -0.013
H -2.449 -0.524 -0.631
H -3.456 0.931 -0.689
H -2.124 0.725 -1.834
H 2.469 -2.043 1.207
H 3.467 -1.620 -0.172
H 0.951 -3.091 -0.287
H 1.884 -2.751 -1.558
H 2.971 1.020 -0.934
H 0.830 2.411 -0.821

CCc1c[nH]c(C(F)(F)F)n1, C6H7F3N2:

Rotational constants (GHz): 2.366, 0.634, 0.566

18
CCc1c[nH]c(C(F)(F)F)n1 C6H7F3N2
C -2.035 -1.867 -0.068
C -1.276 -1.133 -1.169
C -0.138 -0.337 -0.630
C 1.206 -0.489 -0.854
N 1.826 0.483 -0.108
C 0.843 1.166 0.525
C 1.133 2.327 1.416
F 2.463 2.445 1.584
F 0.696 3.477 0.904
F 0.583 2.190 2.617
N -0.349 0.710 0.241
H -1.387 -2.584 0.435
H -2.396 -1.159 0.675
H -2.889 -2.405 -0.477
H -0.895 -1.841 -1.906
H -1.955 -0.459 -1.693
H 1.759 -1.182 -1.461
H 2.811 0.659 -0.030

CCc1c[nH]c(C(N)=O)n1, C6H9N3O:

Rotational constants (GHz): 3.030, 0.802, 0.662

19
CCc1c[nH]c(C(N)=O)n1 C6H9N3O
C 2.677 0.315 0.908
C 1.995 0.895 -0.328
C 0.514 0.728 -0.283
C -0.459 1.697 -0.214
N -1.653 1.028 -0.174
C -1.368 -0.291 -0.218
C -2.451 -1.295 -0.194
N -2.014 -2.568 -0.253
O -3.621 -0.954 -0.129
N -0.072 -0.516 -0.283
H 2.438 -0.742 1.009
H 3.759 0.419 0.841
H 2.338 0.824 1.810
H 2.378 0.399 -1.221
H 2.229 1.955 -0.425
H -0.397 2.770 -0.193
H -2.587 1.397 -0.123
H -2.680 -3.315 -0.233
H -1.027 -2.746 -0.296